Computed geometry (isolated molecules, Å, at the energy minimum):

40
C14H22N4
C 2.976 0.214 -0.325
H -2.967 -1.668 -2.177
H 2.394 2.207 0.220
C 4.928 -0.538 0.851
C -2.420 -1.249 -1.332
C -1.213 0.735 0.675
C -2.035 0.213 1.861
C -0.273 -1.592 0.016
H -2.284 -0.843 1.742
H -0.047 0.606 -1.654
N -3.286 0.974 1.839
C 3.108 1.411 0.374
H -4.213 1.959 0.221
H 5.664 -1.304 1.062
H 1.818 -1.054 -1.579
H -0.799 1.697 0.987
N 5.065 0.606 1.522
C 3.912 -0.780 -0.068
H -0.495 -1.685 -2.129
H 3.855 -1.736 -0.572
C -2.285 1.065 -0.396
H -2.089 2.063 -0.786
H -3.013 -1.469 -0.436
H -1.224 -3.023 -1.258
C -1.068 -1.942 -1.235
N -2.274 0.188 -1.568
H 0.710 -0.041 1.070
H 4.276 2.479 1.824
H 0.689 -2.109 -0.022
H -1.527 0.329 2.817
H -4.209 0.203 0.130
H -0.780 -1.992 0.897
N 0.620 0.592 -0.891
H -2.992 0.502 -2.205
C -3.612 1.073 0.414
H 2.160 0.529 -2.259
H -3.099 1.903 2.195
C -0.004 -0.096 0.241
C 4.156 1.555 1.273
C 1.877 0.016 -1.338

Structure: c1cc(CN[C@@H]2CCCN[C@H]3CNC[C@H]32)ccn1